Acidities, calculated (isolated molecules, 298.15 K, ±2 kJ/mol)

COC(=O)C1CCC(C#N)CC1:

ion formed: atom; deprotonation enthalpy (kJ/mol)
COC(=O)[C-]1CCC(C#N)CC1: C; 1514.8
COC(=O)C1CC[C-](C#N)CC1: C; 1553.5

COC(=O)C1CCC(C(N)=O)CC1:

COC(=O)C1CCC(C([NH-])=O)CC1: N; 1493.9
COC(=O)[C-]1CCC(C(N)=O)CC1: C; 1534.8
COC(=O)C1CC[C-](C(N)=O)CC1: C; 1556.2

COC(=O)C1CCC(C=O)CC1:

COC(=O)C1CC[C-](C=O)CC1: C; 1506.3
COC(=O)[C-]1CCC(C=O)CC1: C; 1529.4

COC(=O)C1CCC(CC#N)CC1:

COC(=O)[C-]1CCC(CC#N)CC1: C; 1526.6
COC(=O)C1CCC([CH-]C#N)CC1: C; 1553.2

COC(=O)C1CCC(OC(C)=O)CC1:

COC(=O)[C-]1CCC(OC(C)=O)CC1: C; 1535.5
[CH2-]C(=O)OC1CCC(C(=O)OC)CC1: C; 1545.9

COC(=O)C1CCC(S(C)(=O)=O)CC1:

COC(=O)[C-]1CCC(S(C)(=O)=O)CC1: C; 1519.3
[CH2-]S(=O)(=O)C1CCC(C(=O)OC)CC1: C; 1521.1
COC(=O)C1CC[C-](S(C)(=O)=O)CC1: C; 1531.2

COC(=O)C1CCC(S)CC1:

COC(=O)C1CCC([S-])CC1: S; 1464.3
COC(=O)[C-]1CCC(S)CC1: C; 1534.1

COC(=O)C1CCC([SiH3])CC1:

COC(=O)[C-]1CCC([SiH3])CC1: C; 1541.6

methoxycarbonylcyclohexane (COC(=O)C1CCCCC1):

COC(=O)[C-]1CCCCC1: C; 1555.8

COC1CCC(C(=O)O)CC1:

COC1CCC(C(=O)[O-])CC1: O; 1434.4
COC1CC[C-](C(=O)O)CC1: C; 1532.7

COC1CCC(C(C)=O)CC1:

[CH2-]C(=O)C1CCC(OC)CC1: C; 1523.1
COC1CC[C-](C(C)=O)CC1: C; 1535.8